## Bond strengths (computed, isolated molecules, 298.15 K, machine-learned potential, ±0.5 kcal/mol)

### CCc1cc(OC(C)=O)on1

{"bond": "C-O", "radicals_formed": "CCc1cc([O])on1 + acetyl radical, C[C]=O", "bond_dissociation_enthalpy_kcal_per_mol": 64.7}
{"bond": "C-C", "radicals_formed": "methyl radical, [CH3] + [CH2]c1cc(OC(C)=O)on1", "bond_dissociation_enthalpy_kcal_per_mol": 81.3}
{"bond": "C-H", "radicals_formed": "C[CH]c1cc(OC(C)=O)on1 + hydrogen atom, [H]", "bond_dissociation_enthalpy_kcal_per_mol": 90.1}
{"bond": "C-C", "radicals_formed": "CCc1cc(O[C]=O)on1 + methyl radical, [CH3]", "bond_dissociation_enthalpy_kcal_per_mol": 96.3}
{"bond": "C-H", "radicals_formed": "[CH2]C(=O)Oc1cc(CC)no1 + hydrogen atom, [H]", "bond_dissociation_enthalpy_kcal_per_mol": 98.2}
{"bond": "C-H", "radicals_formed": "[CH2]Cc1cc(OC(C)=O)on1 + hydrogen atom, [H]", "bond_dissociation_enthalpy_kcal_per_mol": 101.9}
{"bond": "C-O", "radicals_formed": "CCc1c[c]on1 + CC([O])=O", "bond_dissociation_enthalpy_kcal_per_mol": 105.1}
{"bond": "C-C", "radicals_formed": "ethyl radical, [CH2]C + CC(=O)Oc1c[c]no1", "bond_dissociation_enthalpy_kcal_per_mol": 108.5}
{"bond": "C-H", "radicals_formed": "CCc1[c]c(OC(C)=O)on1 + hydrogen atom, [H]", "bond_dissociation_enthalpy_kcal_per_mol": 121.7}

### CCc1cc(OC)no1

{"bond": "C-O", "radicals_formed": "CCc1cc([O])no1 + methyl radical, [CH3]", "bond_dissociation_enthalpy_kcal_per_mol": 69.7}
{"bond": "C-C", "radicals_formed": "methyl radical, [CH3] + [CH2]c1cc(OC)no1", "bond_dissociation_enthalpy_kcal_per_mol": 78.1}
{"bond": "C-H", "radicals_formed": "C[CH]c1cc(OC)no1 + hydrogen atom, [H]", "bond_dissociation_enthalpy_kcal_per_mol": 87.2}
{"bond": "C-H", "radicals_formed": "[CH2]Oc1cc(CC)on1 + hydrogen atom, [H]", "bond_dissociation_enthalpy_kcal_per_mol": 99.5}
{"bond": "C-H", "radicals_formed": "[CH2]Cc1cc(OC)no1 + hydrogen atom, [H]", "bond_dissociation_enthalpy_kcal_per_mol": 102.3}
{"bond": "C-O", "radicals_formed": "CCc1c[c]no1 + methoxy radical, C[O]", "bond_dissociation_enthalpy_kcal_per_mol": 107.6}
{"bond": "C-C", "radicals_formed": "ethyl radical, [CH2]C + COc1c[c]on1", "bond_dissociation_enthalpy_kcal_per_mol": 111.1}
{"bond": "C-H", "radicals_formed": "CCc1[c]c(OC)no1 + hydrogen atom, [H]", "bond_dissociation_enthalpy_kcal_per_mol": 122.1}